## Computed geometry (gas phase, Å, at the energy minimum)

### C=CC[C@H]1C[C@@H]1c1ccc(F)cc1, C12H13F

26
C12H13F
C 0.5791 -2.9428 2.0011
C 0.0286 -0.9867 0.5653
C 0.1866 -1.4978 1.9764
F 0.5298 4.1854 -3.3700
C -0.8164 2.5589 -0.4421
C 0.1909 3.2200 -2.4965
C 0.5149 1.9081 -2.7906
C -1.2599 -1.2142 -0.1625
H 0.9313 -0.9053 2.5111
C -0.4706 3.5675 -1.3353
H 1.0316 1.6766 -3.7100
H 1.9514 -4.4593 2.5118
H 0.4129 -0.1111 -2.1161
C 1.7081 -3.4071 2.5339
H 2.4178 -2.7415 3.0080
H -2.0571 -1.7104 0.3730
H -0.7665 -1.3666 2.4978
C -0.5091 1.2224 -0.6982
C -0.8852 0.1793 0.2866
H -0.7069 4.6029 -1.1402
H 0.9290 -1.0197 -0.0362
H -0.1086 -3.6343 1.5255
H -1.2301 -1.4131 -1.2237
H -1.4269 0.5556 1.1451
C 0.1603 0.9155 -1.8858
H -1.3350 2.8177 0.4715

Rotational constants (GHz): 2.425, 0.298, 0.289

### C=CC[C@H]1C[C@H]1c1ccc(OC)cc1, C13H16O

30
C13H16O
H 0.7138 4.2743 -1.4922
H -0.6502 -3.0993 1.7279
C -0.2184 -0.6146 -1.5460
H 0.7816 4.6285 -3.2321
H 0.7475 -1.4845 3.1273
H 3.6821 -2.7431 1.2642
C 0.0105 1.7408 -1.9805
H -0.9606 3.0316 -0.5534
H -1.9741 -0.3642 2.2522
C 0.2904 4.0342 -2.4692
C -0.6694 -2.0230 1.6163
C -1.4533 -1.5127 0.4217
C 0.5942 -1.3254 2.0577
H -2.8488 -1.9505 2.0969
H -0.0123 -1.6398 -1.8273
C -1.2243 0.9627 -0.0655
C 1.7940 -1.8058 1.3009
H -1.8206 1.1978 0.8052
H -1.9207 -2.2924 -0.1659
O 0.5301 2.6843 -2.8115
H 2.8898 -2.5796 2.9257
C 0.2651 0.4130 -2.3328
C 2.8426 -2.4103 1.8575
C -0.9698 -0.3624 -0.3895
H 0.4743 -0.2497 1.9037
H 1.7772 -1.6472 0.2278
C -0.7384 2.0166 -0.8436
H 0.8424 0.2146 -3.2244
C -1.9969 -1.3515 1.8140
H -0.7779 4.2576 -2.4652

Rotational constants (GHz): 1.178, 0.375, 0.329

### C=CC[C@H]1C[C@@H]1c1ccc(OC)cc1, C13H16O

30
C13H16O
C 0.5597 0.4588 1.4741
H -2.3072 1.0029 -4.2738
C -2.3032 0.2047 -1.7183
C -1.3864 -0.6737 0.3297
C 2.7097 -0.7323 2.3143
H -3.0242 -1.5569 -0.7496
O -3.2402 0.0374 -2.6922
C -0.4464 0.3632 0.3897
C -0.4647 1.3085 -0.6286
C 0.2653 -0.0346 2.8707
H 2.9469 0.2219 2.7965
C 3.5933 -0.9022 1.1119
C 1.2394 -0.7766 2.0093
H -3.4554 1.9959 -3.3431
H 0.8839 -1.7079 1.5843
H 1.1945 1.3341 1.4126
H 2.1216 -0.9305 -0.4049
H 0.2519 2.1197 -0.6102
C -1.3805 1.2431 -1.6799
C -2.3007 -0.7553 -0.7046
H -1.4067 -1.4327 1.1013
H -4.0535 0.6998 -4.4015
H -0.7065 -0.4741 3.0418
H 0.6575 0.5416 3.6964
C 3.1712 -0.9856 -0.1495
H 2.9595 -1.5021 3.0508
H -1.3573 2.0000 -2.4485
H 3.8746 -1.1070 -0.9603
H 4.6580 -0.9556 1.3120
C -3.2540 0.9955 -3.7305

Rotational constants (GHz): 1.586, 0.319, 0.294